Vibrations (computed, isolated molecules, harmonic)

**Cc1cccnc1C=O, C7H7NO**

Vibrational wavenumbers, cm⁻¹: 84, 162, 198, 237, 258, 365, 439, 442, 515, 574, 671, 749, 752, 805, 885, 959, 999, 1020, 1026, 1067, 1081, 1147, 1203, 1241, 1288, 1312, 1397, 1425, 1457, 1485, 1489, 1501, 1615, 1634, 1759, 2977, 3052, 3130, 3134, 3179, 3184, 3210
Zero-point energy: 3.416 eV
Entropy at 298.15 K (vibrations below 60 cm^-1 counted as 60): 363.0 J/(mol K)
Rotational constants (GHz): 3.035, 1.523, 1.020

**Cc1cccnc1F, C6H6FN**

Vibrational wavenumbers, cm⁻¹: 114, 166, 275, 278, 449, 473, 540, 563, 594, 761, 766, 807, 875, 955, 993, 1012, 1070, 1085, 1133, 1208, 1281, 1305, 1325, 1425, 1466, 1490, 1491, 1513, 1631, 1656, 3050, 3119, 3138, 3186, 3193, 3218
Zero-point energy: 2.951 eV
Entropy at 298.15 K (vibrations below 60 cm^-1 counted as 60): 340.0 J/(mol K)
Rotational constants (GHz): 3.335, 2.289, 1.369